## Isomers (calculated, isolated molecules, 298.15 K, from a machine-learned potential, ±0.3 kcal/mol)

### C11H20F2N2O2

isomer                                 relative enthalpy (kcal/mol)
CCO[C@@]1(/C=N\O)CCCN[C@H](C(F)F)CC1   5.5
CCO[C@@]1(/C=N\O)CCCN[C@@H](C(F)F)CC1  2.9
CCO[C@@]1(/C=N/O)CCCN[C@@H](C(F)F)CC1  1.4
CCO[C@@]1(/C=N/O)CCCN[C@H](C(F)F)CC1   0.0

### C9H20N2O2S

isomer                            relative enthalpy (kcal/mol)
CO[C@@]1(N)CC[C@@](SC)(N(C)C)CO1  0.5
CO[C@@]1(N)CC[C@](SC)(N(C)C)CO1   0.0